Computed conformers (gas phase, atoms numbered as in the SMILES, hydrogens last, machine-learned potential, ±0.1 kcal/mol)

CC(C)(C/C=N/O)[C@H]1CC[C@@H]1[N+](=O)[O-]:

conformer	shape	relative energy (kcal/mol)
1	C1-C2-C4-C5 180°; C2-C4-C5-N6 -111°; C5-N6-O7-H24 179°; C1-C2-C8-C9 -57°; C10-C11-N12-O13 -44°	0.00
2	C1-C2-C4-C5 58°; C2-C4-C5-N6 104°; C5-N6-O7-H24 179°; C1-C2-C8-C9 63°; C10-C11-N12-O13 -36°	0.33
3	C1-C2-C4-C5 62°; C2-C4-C5-N6 -112°; C5-N6-O7-H24 179°; C1-C2-C8-C9 -173°; C10-C11-N12-O13 -49°	0.71
4	C1-C2-C4-C5 63°; C2-C4-C5-N6 -107°; C5-N6-O7-H24 178°; C1-C2-C8-C9 -45°; C10-C11-N12-O13 127°	0.72
5	C1-C2-C4-C5 63°; C2-C4-C5-N6 -111°; C5-N6-O7-H24 178°; C1-C2-C8-C9 -52°; C10-C11-N12-O13 129°	0.73

CC(C)(C/C=N\O)[C@H]1CC[C@H]1[N+](=O)[O-]:

conformer	shape	relative energy (kcal/mol)
1	C1-C2-C4-C5 50°; C2-C4-C5-N6 101°; C5-N6-O7-H24 174°; C1-C2-C8-C9 61°; C10-C11-N12-O13 19°	0.00
2	C1-C2-C4-C5 57°; C2-C4-C5-N6 100°; C5-N6-O7-H24 178°; C1-C2-C8-C9 -55°; C10-C11-N12-O13 18°	0.61
3	C1-C2-C4-C5 177°; C2-C4-C5-N6 110°; C5-N6-O7-H24 176°; C1-C2-C8-C9 -172°; C10-C11-N12-O13 20°	0.81
4	C1-C2-C4-C5 -178°; C2-C4-C5-N6 -98°; C5-N6-O7-H24 -178°; C1-C2-C8-C9 -52°; C10-C11-N12-O13 -164°	0.87
5	C1-C2-C4-C5 -69°; C2-C4-C5-N6 -103°; C5-N6-O7-H24 -175°; C1-C2-C8-C9 -68°; C10-C11-N12-O13 24°	1.19